Deprotonation enthalpies of O=CCSC(=O)CO, calculated (isolated molecules, 298.15 K, ±1.9 kJ/mol)

{"ion_formed": "O=C[CH-]SC(=O)CO", "atom": "C", "deprotonation_enthalpy_kj_per_mol": 1433}
{"ion_formed": "O=CCSC(=O)[CH-]O", "atom": "C", "deprotonation_enthalpy_kj_per_mol": 1458}
{"ion_formed": "O=CCSC(=O)C[O-]", "atom": "O", "deprotonation_enthalpy_kj_per_mol": 1470}